# Reaction energies (calculated, isolated molecules, 298.15 K, from a machine-learned potential, ±0.7 kcal/mol)

| reaction | type | ΔH (kcal/mol) | Gibbs energy of reaction (kcal/mol) | log10 K |
| --- | --- | --- | --- | --- |
| CC(=S)OCOc1ccccc1 + chlorine (ClCl) ⇌ S=C(CCl)OCOc1ccccc1 + hydrogen chloride (Cl) | chlorination of a saturated carbon | -24.2 | -23.3 | 17.1 |
| CC(=S)OCOc1ccccc1 + chlorine (ClCl) ⇌ CC(=S)OCOc1cccc(Cl)c1 + hydrogen chloride (Cl) | chlorination of the aromatic ring | -29.2 | -28.5 | 20.9 |
| CC(=S)OCP(C)C + chlorine (ClCl) ⇌ CP(C)COC(=S)CCl + hydrogen chloride (Cl) | chlorination of a saturated carbon | -24.8 | -23.6 | 17.3 |
| CC(=S)OCP(C)C + chlorine (ClCl) ⇌ CC(=S)OC(Cl)P(C)C + hydrogen chloride (Cl) | chlorination of a saturated carbon | -28.7 | -27.9 | 20.4 |
| CC(=S)OC[SiH3] + chlorine (ClCl) ⇌ [SiH3]COC(=S)CCl + hydrogen chloride (Cl) | chlorination of a saturated carbon | -23.9 | -23.1 | 17.0 |
| CC(=S)OC[SiH3] + methane (C) ⇌ ethane (CC) + [SiH3]COC=S | exchange of groups with methane | 8.9 | 8.6 | -6.3 |
| CC(=S)OC[Si](C)(C)C + methane (C) ⇌ ethane (CC) + C[Si](C)(C)COC=S | exchange of groups with methane | 8.8 | 8.3 | -6.1 |
| CC(=S)OC[Si](C)(C)C + chlorine (ClCl) ⇌ CC(=S)OC[Si](C)(C)CCl + hydrogen chloride (Cl) | chlorination of a saturated carbon | -25.4 | -24.4 | 17.9 |
| CC(=S)OCc1ccc(C)cc1 + methane (C) ⇌ COC(C)=S + Cc1ccc(C)cc1 | exchange of groups with methane | 4.1 | 1.7 | -1.2 |
| CC(=S)OCc1ccc(C)cc1 + chlorine (ClCl) ⇌ CC(=S)OC(Cl)c1ccc(C)cc1 + hydrogen chloride (Cl) | chlorination of a saturated carbon | -29.0 | -28.1 | 20.6 |
| CC(=S)OCc1ccc(Cl)cc1 + chlorine (ClCl) ⇌ CC(=S)OCc1ccc(Cl)c(Cl)c1 + hydrogen chloride (Cl) | chlorination of the aromatic ring | -27.1 | -26.3 | 19.3 |
| CC(=S)OCc1ccc(Cl)cc1 + nitric acid (O[N+](=O)[O-]) ⇌ CC(=S)OCc1ccc(Cl)c([N+](=O)[O-])c1 + water (O) | nitration of the aromatic ring with nitric acid | -23.2 | -21.5 | 15.8 |
| CC(=S)OCc1ccc(F)cc1 + chlorine (ClCl) ⇌ Fc1ccc(COC(=S)CCl)cc1 + hydrogen chloride (Cl) | chlorination of a saturated carbon | -24.3 | -22.9 | 16.8 |
| CC(=S)OCc1ccc(F)cc1 + nitric acid (O[N+](=O)[O-]) ⇌ CC(=S)OCc1ccc(F)cc1[N+](=O)[O-] + water (O) | nitration of the aromatic ring with nitric acid | -26.8 | -24.5 | 18.0 |
| CC(=S)OCc1ccc(N)cc1 + chlorine (ClCl) ⇌ Nc1ccc(COC(=S)CCl)cc1 + hydrogen chloride (Cl) | chlorination of a saturated carbon | -24.2 | -22.9 | 16.8 |
| CC(=S)OCc1ccc(N)cc1 + methane (C) ⇌ COC(C)=S + Cc1ccc(N)cc1 | exchange of groups with methane | 4.8 | 2.0 | -1.5 |
| CC(C)(C)CC(=S)OCC(=O)O + chlorine (ClCl) ⇌ CC(C)(C)C(Cl)C(=S)OCC(=O)O + hydrogen chloride (Cl) | chlorination of a saturated carbon | -26.8 | -26.2 | 19.2 |
| CC(C)(C)CC(=S)OCC(=O)O + chlorine (ClCl) ⇌ CC(C)(C)CC(=S)OC(Cl)C(=O)O + hydrogen chloride (Cl) | chlorination of a saturated carbon | -24.8 | -24.2 | 17.7 |
| CC(C)(C)CC(=S)OCC1CCC1 + hydrogen ([H][H]) ⇌ CCCCCOC(=S)CC(C)(C)C | opening of the four-membered ring with hydrogen | -33.6 | -26.3 | 19.3 |
| CC(C)(C)CC(=S)OCC1CCC1 + methane (C) ⇌ isobutane (CC(C)C) + CCC(=S)OCC1CCC1 | exchange of groups with methane | 5.0 | 2.3 | -1.7 |
| CC(C)(C)CC(=S)OCCCl + water (O) ⇌ CC(C)(C)CC(=S)OCCO + hydrogen chloride (Cl) | exchange of chlorine for hydroxyl | 4.3 | 4.8 | -3.5 |
| CC(C)(C)CC(=S)OCCCl + chlorine (ClCl) ⇌ CC(C)(C)C(Cl)C(=S)OCCCl + hydrogen chloride (Cl) | chlorination of a saturated carbon | -27.1 | -26.4 | 19.3 |
| CC(C)(C)COC(=S)CCO ⇌ CC(C)(C)COC(=S)CC=O + hydrogen ([H][H]) | loss of hydrogen from the alcohol | 19.5 | 10.1 | -7.4 |
| CC(C)(C)COC(=S)CCO + chlorine (ClCl) ⇌ CC(C)(CCl)COC(=S)CCO + hydrogen chloride (Cl) | chlorination of a saturated carbon | -29.7 | -28.7 | 21.1 |